# Acidities, calculated (isolated molecules, 298.15 K, ±2 kJ/mol)

## NCc1cccc(CCl)c1

ion formed           atom  deprotonation enthalpy (kJ/mol)
[NH-]Cc1cccc(CCl)c1  N     1620

## OCc1ccc(Br)nn1

ion formed         atom  deprotonation enthalpy (kJ/mol)
[O-]Cc1ccc(Br)nn1  O     1500

## Nc1nccc(CCO)n1

ion formed          atom  deprotonation enthalpy (kJ/mol)
[NH-]c1nccc(CCO)n1  N     1483
Nc1nccc(CC[O-])n1   O     1545

## CC(=O)C(c1nnno1)C1CC([Si](C)(C)CS)CCO1

ion formed                                   atom  deprotonation enthalpy (kJ/mol)
CC(=O)[C-](c1nnno1)C1CC([Si](C)(C)CS)CCO1    C     1376
CC(=O)C(c1nnno1)C1CC([Si](C)(C)C[S-])CCO1    S     1433
[CH2-]C(=O)C(c1nnno1)C1CC([Si](C)(C)CS)CCO1  C     1445

## COCC1CCC1=O

ion formed       atom  deprotonation enthalpy (kJ/mol)
COC[C-]1CCC1=O   C     1502
COCC1C[CH-]C1=O  C     1516

## CSC(O)CC(=O)CCc1ccccc1

ion formed                  atom  deprotonation enthalpy (kJ/mol)
CSC(O)[CH-]C(=O)CCc1ccccc1  C     1437
CSC(O)CC(=O)[CH-]Cc1ccccc1  C     1444
CSC([O-])CC(=O)CCc1ccccc1   O     1458

## COc1cccc(C(=O)CC(=O)O)c1

ion formed                    atom  deprotonation enthalpy (kJ/mol)
COc1cccc(C(=O)[CH-]C(=O)O)c1  C     1367
COc1cccc(C(=O)CC(=O)[O-])c1   O     1392

## OCCC1=CC1c1ccco1

ion formed           atom  deprotonation enthalpy (kJ/mol)
[O-]CCC1=CC1c1ccco1  O     1540

## CSc1cccc(C(=O)CNC(C)=O)c1

ion formed                      atom  deprotonation enthalpy (kJ/mol)
CSc1cccc(C(=O)[CH-]NC(C)=O)c1   C     1443
CSc1cccc(C(=O)C[N-]C(C)=O)c1    N     1463
[CH2-]C(=O)NCC(=O)c1cccc(SC)c1  C     1541

## O=C(O)COC(=O)NCCO

ion formed             atom  deprotonation enthalpy (kJ/mol)
O=C([O-])COC(=O)NCCO   O     1366
O=C(O)COC(=O)[N-]CCO   N     1410
O=C(O)[CH-]OC(=O)NCCO  C     1487